Reaction thermochemistry, computed (isolated molecules, 298.15 K, ±3 kJ/mol):

reaction: type, ΔH (kJ/mol)
O=[N+]([O-])c1ccsn1 + ClCl ⇌ O=[N+]([O-])c1cc(Cl)sn1 + Cl: chlorination of the aromatic ring, -101.3
O=[N+]([O-])c1ccsn1 + O[N+](=O)[O-] ⇌ O=[N+]([O-])c1cc([N+](=O)[O-])sn1 + O: nitration of the aromatic ring with nitric acid, -85.0
O=[N+]([O-])c1ccsn1 + O[N+](=O)[O-] ⇌ O=[N+]([O-])c1csnc1[N+](=O)[O-] + O: nitration of the aromatic ring with nitric acid, -72.9
O=[N+]([O-])c1ccsn1 + ClCl ⇌ O=[N+]([O-])c1nscc1Cl + Cl: chlorination of the aromatic ring, -89.7
OCc1nc(F)cs1 + ClCl ⇌ OCc1nc(F)c(Cl)s1 + Cl: chlorination of the aromatic ring, -93.9
OCc1nc(F)cs1 + ClCl ⇌ OC(Cl)c1nc(F)cs1 + Cl: chlorination of a saturated carbon, -132.7
OCc1nc(F)cs1 + O[N+](=O)[O-] ⇌ O=[N+]([O-])c1sc(CO)nc1F + O: nitration of the aromatic ring with nitric acid, -88.2
OCc1nc(F)cs1 ⇌ O=Cc1nc(F)cs1 + [H][H]: loss of hydrogen from the alcohol, 69.4
COCCC(C)C(=O)O ⇌ CCCCOC + O=C=O: loss of carbon dioxide, -20.8
COCCC(C)C(=O)O + ClCl ⇌ COCCC(C)(Cl)C(=O)O + Cl: chlorination of a saturated carbon, -112.3
COCCC(C)C(=O)O + C ⇌ CC(=O)O + CCCCOC: exchange of groups with methane, 17.2
COCCC(C)C(=O)O + CN ⇌ CNC(=O)C(C)CCOC + O: condensation of the acid with methylamine, -31.7